# Reaction thermochemistry, calculated (gas phase, 298.15 K, ±0.6 kcal/mol)

reaction: type | reaction enthalpy (kcal/mol)
- [N-]=[N+]=CC1CCCO1 + ClCl → [N-]=[N+]=CC1(Cl)CCCO1 + Cl: chlorination of a saturated carbon | -34.6
- [N-]=[N+]=CC1CCCO1 + C → C=[N+]=[N-] + CC1CCCO1: exchange of groups with methane | 2.4
- [N-]=[N+]=CC1CCCO1 + ClCl → [N-]=[N+]=CC1CC(Cl)CO1 + Cl: chlorination of a saturated carbon | -30.2
- [N-]=[N+]=CC1CCCO1 + O → OCC1CCCO1 + N#N: exchange of diazo nitrogen for water | -59.2
- N#CC1CC(=O)N(O)C1 + ClCl → N#CC1CN(O)C(=O)C1Cl + Cl: chlorination of a saturated carbon | -24.1
- N#CC1CC(=O)N(O)C1 + ClCl → N#CC1CC(=O)N(O)C1Cl + Cl: chlorination of a saturated carbon | -29.1
- N#CC1CC(=O)N(O)C1 + C → C#N + CC1CC(=O)N(O)C1: exchange of groups with methane | 5.6
- N#CC1CC(=O)N(O)C1 + O → NC(=O)C1CC(=O)N(O)C1: addition of water to the C≡N bond | -19.6
- CCOc1cccnn1 + ClCl → CCOc1nnccc1Cl + Cl: chlorination of the aromatic ring | -27.2
- CCOc1cccnn1 + ClCl → CCOc1ccc(Cl)nn1 + Cl: chlorination of the aromatic ring | -28.9
- CCOc1cccnn1 + ClCl → ClCCOc1cccnn1 + Cl: chlorination of a saturated carbon | -26.9
- CCOc1cccnn1 + C → CC + COc1cccnn1: exchange of groups with methane | 5.8
- CC(=O)C=C(O)CCl + C → C=C(O)CCl + CC(C)=O: exchange of groups with methane | 15.1
- CC(=O)C=C(O)CCl + Cl → CC(=O)C(Cl)C(O)CCl: addition of hydrogen chloride to the C=C bond | 1.2
- CC(=O)C=C(O)CCl + BrBr → CC(=O)C(Br)C(O)(Br)CCl: addition of bromine to the C=C bond | -11.2
- CC(=O)C=C(O)CCl + CN → CN=C(C)C=C(O)CCl + O: imine formation with methylamine | -0.9